## Electron affinities of radicals, computed (gas phase, 298.15 K, machine-learned potential, ±0.5 kcal/mol)

radical,anion,electron affinity (kcal/mol)
[NH]c1ccc(C(F)(F)F)s1,[NH-]c1ccc(C(F)(F)F)s1,49.8